Isomers of C9H12N4, computed (gas phase, 298.15 K, machine-learned potential, ±2 kJ/mol)

{"isomer": "CC(C)(C)c1cnc2n[nH]nc2c1", "delta_h_relative_to_the_lowest_isomer_listed_kj_per_mol": 136.5}
{"isomer": "C(=N\\c1ncncn1)/C1CCCC1", "delta_h_relative_to_the_lowest_isomer_listed_kj_per_mol": 109.5}
{"isomer": "CN(C)c1ccc2nc(N)[nH]c2c1", "delta_h_relative_to_the_lowest_isomer_listed_kj_per_mol": 47.2}
{"isomer": "CN(C)c1nc2ccc(N)cc2[nH]1", "delta_h_relative_to_the_lowest_isomer_listed_kj_per_mol": 38.6}
{"isomer": "CC(C)(C)c1nc2cncnc2[nH]1", "delta_h_relative_to_the_lowest_isomer_listed_kj_per_mol": 0.0}